Calculated vibrations of O=C(CCO)/N=C\O, C4H7NO3 (gas phase, harmonic)

Harmonic vibrations (cm^-1): 54, 83, 149, 204, 318, 362, 364, 466, 492, 576, 644, 754, 883, 902, 953, 978, 1048, 1080, 1105, 1150, 1217, 1251, 1284, 1372, 1400, 1408, 1430, 1438, 1450, 1512, 1648, 1684, 3031, 3052, 3096, 3113, 3181, 3256, 3819
Zero-point energy: 74.6 kcal/mol
Entropy at 298.15 K (vibrations below 60 cm^-1 counted as 60): 371.1 J/(mol K)
Rotational constants (GHz): 5.490, 1.138, 0.989